Calculated enthalpies of homolysis (isolated molecules, 298.15 K, from a machine-learned potential, ±1.8 kJ/mol):

**CC(Cl)Br**

bond	radicals formed	enthalpy of homolysis (kJ/mol)
C-C	[CH3] (methyl radical) + Cl[CH]Br	371.7
C-Cl	C[CH]Br + [Cl] (chlorine atom)	335.5
C-Br	C[CH]Cl + [Br] (bromine atom)	272.5
C-H	[CH2]C(Cl)Br + [H] (hydrogen atom)	423.3
C-H	C[C](Cl)Br + [H] (hydrogen atom)	399.8

**CC(Cl)C(C)(C)C**

bond	radicals formed	enthalpy of homolysis (kJ/mol)
C-C	[CH3] (methyl radical) + CC(C)(C)[CH]Cl	366.0
C-Cl	C[CH]C(C)(C)C + [Cl] (chlorine atom)	356.6
C-C	C[CH]Cl + C[C](C)C (tert-butyl radical)	352.0
C-C	C[C](C)C(C)Cl + [CH3] (methyl radical)	353.2
C-H	[CH2]C(Cl)C(C)(C)C + [H] (hydrogen atom)	422.1
C-H	C[C](Cl)C(C)(C)C + [H] (hydrogen atom)	402.7
C-H	[CH2]C(C)(C)C(C)Cl + [H] (hydrogen atom)	427.1

**CC(Cl)C(F)F**

bond	radicals formed	enthalpy of homolysis (kJ/mol)
C-C	[CH3] (methyl radical) + FC(F)[CH]Cl	378.9
C-Cl	C[CH]C(F)F + [Cl] (chlorine atom)	349.9
C-C	C[CH]Cl + F[CH]F	381.3
C-F	CC(Cl)[CH]F + [F] (fluorine atom)	497.8
C-H	[CH2]C(Cl)C(F)F + [H] (hydrogen atom)	428.8
C-H	C[C](Cl)C(F)F + [H] (hydrogen atom)	405.6
C-H	CC(Cl)[C](F)F + [H] (hydrogen atom)	422.2

**CC(Cl)C1CC1**

bond	radicals formed	enthalpy of homolysis (kJ/mol)
C-C	[CH3] (methyl radical) + Cl[CH]C1CC1	363.2
C-Cl	C[CH]C1CC1 + [Cl] (chlorine atom)	350.9
C-C	C[CH]Cl + [CH]1CC1	407.7
C-H	[CH2]C(Cl)C1CC1 + [H] (hydrogen atom)	426.0
C-H	C[C](Cl)C1CC1 + [H] (hydrogen atom)	396.9
C-H	CC(Cl)[C]1CC1 + [H] (hydrogen atom)	442.8
C-H	CC(Cl)C1[CH]C1 + [H] (hydrogen atom)	455.8

**CC(Cl)CCF**

bond	radicals formed	enthalpy of homolysis (kJ/mol)
C-C	[CH3] (methyl radical) + FCC[CH]Cl	374.0
C-Cl	C[CH]CCF + [Cl] (chlorine atom)	358.8
C-C	C[CH]Cl + [CH2]CF	373.4
C-C	[CH2]C(C)Cl + [CH2]F	385.4
C-F	[CH2]CC(C)Cl + [F] (fluorine atom)	474.3
C-H	[CH2]C(Cl)CCF + [H] (hydrogen atom)	425.8
C-H	C[C](Cl)CCF + [H] (hydrogen atom)	404.0
C-H	CC(Cl)[CH]CF + [H] (hydrogen atom)	418.2
C-H	CC(Cl)C[CH]F + [H] (hydrogen atom)	418.7

**CC(Cl)CS(C)(=O)=O**

bond	radicals formed	enthalpy of homolysis (kJ/mol)
C-C	[CH3] (methyl radical) + CS(=O)(=O)C[CH]Cl	365.4
C-Cl	C[CH]CS(C)(=O)=O + [Cl] (chlorine atom)	342.4
C-C	C[CH]Cl + [CH2]S(C)(=O)=O	375.3
C-S	[CH2]C(C)Cl + C[S](=O)=O	294.3
C-S	CC(Cl)C[S](=O)=O + [CH3] (methyl radical)	301.1
C-H	[CH2]C(Cl)CS(C)(=O)=O + [H] (hydrogen atom)	427.4
C-H	C[C](Cl)CS(C)(=O)=O + [H] (hydrogen atom)	392.7
C-H	CC(Cl)[CH]S(C)(=O)=O + [H] (hydrogen atom)	418.2
C-H	[CH2]S(=O)(=O)CC(C)Cl + [H] (hydrogen atom)	437.1

**CC(Cl)OC(F)(F)F**

bond	radicals formed	enthalpy of homolysis (kJ/mol)
C-C	[CH3] (methyl radical) + FC(F)(F)O[CH]Cl	387.4
C-Cl	C[CH]OC(F)(F)F + [Cl] (chlorine atom)	345.0
C-O	C[CH]Cl + [O]C(F)(F)F	401.1
C-O	CC([O])Cl + F[C](F)F	422.8
C-F	CC(Cl)O[C](F)F + [F] (fluorine atom)	530.9
C-H	[CH2]C(Cl)OC(F)(F)F + [H] (hydrogen atom)	432.4
C-H	C[C](Cl)OC(F)(F)F + [H] (hydrogen atom)	410.8

**CC(Cl)S(C)(=O)=O**

bond	radicals formed	enthalpy of homolysis (kJ/mol)
C-C	[CH3] (methyl radical) + CS(=O)(=O)[CH]Cl	378.3
C-Cl	C[CH]S(C)(=O)=O + [Cl] (chlorine atom)	342.8
C-S	C[CH]Cl + C[S](=O)=O	277.1
C-S	CC(Cl)[S](=O)=O + [CH3] (methyl radical)	306.2
C-H	[CH2]C(Cl)S(C)(=O)=O + [H] (hydrogen atom)	430.2
C-H	C[C](Cl)S(C)(=O)=O + [H] (hydrogen atom)	402.8
C-H	[CH2]S(=O)(=O)C(C)Cl + [H] (hydrogen atom)	439.1